Bonds broken and formed (computed, gas phase, 298.15 K, bond dissociation enthalpies in kJ/mol, machine-learned potential, ±3 kJ/mol):

O=C(O)Cc1cc(OC(F)(F)F)[nH]n1 + F → O=C(O)Cc1cc(F)[nH]n1 + OC(F)(F)F; broken C-O in O=C(O)Cc1cc(OC(F)(F)F)[nH]n1 475.2, F-H in F 570.3; formed C-F in O=C(O)Cc1cc(F)[nH]n1 536.2, O-H in OC(F)(F)F 500.1; ΔH 1045.5 - 1036.3 = 9.2 kJ/mol

O=C(O)c1cc(-c2ccccc2)[nH]n1 + ClCl → Clc1ccccc1 + O=C(O)c1cc(Cl)[nH]n1; broken C-C in O=C(O)c1cc(-c2ccccc2)[nH]n1 529.8, Cl-Cl in ClCl 242.0; formed C-Cl in Clc1ccccc1 405.4, C-Cl in O=C(O)c1cc(Cl)[nH]n1 420.4; ΔH 771.8 - 825.8 = -54.0 kJ/mol